Calculated positions (bohr), displacements from the relaxed shape (bohr), forces (hartree/bohr, ±0.00018) and work on the way back, half of force times distance (hartree), a distorted molecule. Atoms in the order of the SMILES, hydrogens last

N#C[C@](O)(CC(N)=O)c1ccc(F)cc1:

atom  x (bohr)  y (bohr)  z (bohr)  dx (bohr)  dy (bohr)  dz (bohr)  Fx (hartree/bohr)  Fy (hartree/bohr)  Fz (hartree/bohr)  work (hartree)
N1    -4.752    -1.841    3.199     -0.024     -0.128     0.024      0.0160             0.0066             -0.0178            0.0008
C2    -3.308    -1.397    1.588     -0.012     0.006      0.035      -0.0014            -0.0050            0.0079             -0.0001
C3    -1.296    -1.076    -0.517    0.044      0.000      -0.073     -0.0278            0.0137             0.0307             0.0017
O4    -2.389    -1.848    -2.736    -0.088     -0.067     0.069      0.0005             0.0864             -0.0159            0.0035
C5    0.922     -2.752    0.278     -0.018     -0.010     -0.006     -0.0120            0.0060             -0.0153            -0.0001
C6    0.196     -5.458    0.347     -0.027     0.054      -0.050     0.0062             -0.0155            0.0292             0.0012
N7    1.265     -6.866    2.195     0.030      -0.004     -0.108     0.0195             0.0518             0.0003             -0.0002
O8    -1.271    -6.414    -1.105    -0.109     0.049      0.087      -0.0163            -0.0066            -0.0255            0.0004
C9    -0.596    1.720     -0.601    -0.080     0.050      -0.053     0.0015             -0.0172            0.0156             0.0009
C10   0.114     2.862     -2.810    -0.067     0.146      0.049      -0.0489            -0.1719            -0.0702            0.0126
C11   0.990     5.090     -2.980    -0.080     -0.095     0.005      0.0598             0.1430             -0.0700            0.0094
C12   1.180     6.472     -0.895    -0.069     -0.094     -0.123     0.0070             0.0228             0.0863             0.0066
F13   2.045     8.894     -0.878    -0.062     -0.056     0.005      -0.0054            -0.0167            -0.0064            -0.0006
C14   0.597     5.380     1.539     0.035      -0.201     -0.009     0.0324             0.1249             -0.0110            0.0119
C15   -0.336    3.108     1.648     -0.006     -0.005     0.004      -0.0252            -0.0760            0.0085             -0.0003
H16   -2.291    -3.540    -2.696    0.050      0.083      0.111      -0.0012            -0.0911            -0.0051            0.0041
H17   2.368     -2.578    -1.105    0.012      -0.079     0.089      0.0147             0.0049             -0.0147            0.0008
H18   1.642     -2.113    2.017     -0.097     -0.027     -0.048     0.0095             0.0073             0.0228             0.0011
H19   0.769     -8.603    2.334     0.016      0.089      -0.130     -0.0128            -0.0451            0.0047             0.0024
H20   2.201     -6.024    3.615     -0.006     0.010      -0.083     -0.0004            -0.0039            -0.0013            0.0000
H21   -0.014    1.636     -4.738    -0.010     0.032      -0.181     0.0003             0.0282             0.0521             0.0043
H22   1.644     6.086     -4.777    0.039      0.046      -0.020     -0.0132            -0.0217            0.0227             0.0010
H23   0.766     6.703     3.213     0.062      -0.030     -0.012     -0.0005            -0.0219            -0.0216            -0.0004
H24   -0.818    2.333     3.491     0.096      0.001      0.049      -0.0021            -0.0031            -0.0061            0.0003

Sum of the work: 0.0612 hartree. Energy above the relaxed shape: 0.0594 hartree